Proton affinities (calculated, isolated molecules, 298.15 K, machine-learned potential, ±2 kJ/mol)

O=C(O)c1cnccc1[N+](=O)[O-]

ion formed: atom, proton affinity (kJ/mol)
O=C(O)c1c[nH+]ccc1[N+](=O)[O-]: N, 865.8
O=[N+]([O-])c1ccncc1C(O)=[OH+]: O, 813.9

O=Cc1ccncc1-c1ccccc1

O=Cc1cc[nH+]cc1-c1ccccc1: N, 926.1
[OH+]=Cc1ccncc1-c1ccccc1: O, 830.5

O=Cc1ccncc1C(F)(F)F

O=Cc1cc[nH+]cc1C(F)(F)F: N, 874.5
[OH+]=Cc1ccncc1C(F)(F)F: O, 768.5

O=Cc1ccncc1C=O

O=Cc1cc[nH+]cc1C=O: N, 882.3
O=Cc1ccncc1C=[OH+]: O, 853.1